Molecules in contact, computed (isolated molecules, best geometry found, against the relaxed molecules far apart, from a machine-learned potential, ±0.1 kcal/mol)

pair: energy gained on contact (kcal/mol) | closest contact
C=CCC(C)C with ethylene, C=C: 1.8 | H···H 2.57 Å
C=C[P@@H]C with dimethylamine, CNC: 3.9 | H···H 2.47 Å
hydrogen sulfide, S with 2-pyridone, O=c1cccc[nH]1: 6.6 | H···O 2.07 Å
C#C/C(C)=N/C with pyrrole, c1cc[nH]c1: 8.2 | N···H 2.01 Å
O=C(O)NBr with acetone, CC(C)=O: 11.4 | H···O 1.70 Å
CC(=S)[S@@](C)=O with acetamide, CC(N)=O: 12.5 | O···H 1.86 Å

24
C=CCC(C)C and C=C, energy gained on contact 1.8 kcal/mol
C 1.003 1.499 -1.886
C -0.082 1.265 -1.149
C -0.147 0.303 -0.006
C -0.556 0.953 1.320
C -0.767 -0.118 2.382
C 0.478 1.971 1.780
H 1.935 0.984 -1.687
H 0.990 2.204 -2.704
H -0.998 1.802 -1.376
H 0.825 -0.185 0.118
H -0.870 -0.483 -0.244
H -1.507 1.471 1.158
H -1.522 -0.841 2.072
H 0.164 -0.660 2.561
H -1.083 0.320 3.328
H 0.170 2.445 2.711
H 1.437 1.478 1.957
H 0.637 2.748 1.034
C -0.056 -3.243 -1.352
C 0.020 -2.475 -2.437
H 0.132 -2.845 -0.365
H -0.306 -4.292 -1.420
H -0.168 -2.877 -3.422
H 0.268 -1.424 -2.373

21
C=C[P@@H]C and CNC, energy gained on contact 3.9 kcal/mol
C 2.079 -0.129 0.861
C 1.425 0.580 1.786
P -0.340 0.962 1.604
C -0.967 0.392 3.242
H 1.581 -0.489 -0.033
H 3.129 -0.364 0.982
H 1.950 0.921 2.673
H -0.265 2.336 1.927
H -0.339 0.722 4.067
H -1.978 0.770 3.389
H -1.007 -0.695 3.240
C -1.060 -1.585 -2.423
N -0.242 -0.614 -1.719
C 0.067 0.537 -2.549
H -1.323 -2.400 -1.751
H -0.488 -2.005 -3.251
H -1.984 -1.161 -2.837
H -0.729 -0.295 -0.890
H 0.615 1.274 -1.965
H -0.824 1.021 -2.973
H 0.701 0.223 -3.379

15
S and O=c1cccc[nH]1, energy gained on contact 6.6 kcal/mol
S -2.929 0.010 2.490
H -2.866 0.170 1.151
H -2.837 1.326 2.709
O -1.897 0.278 -0.678
C -0.682 0.096 -0.644
C 0.201 0.119 -1.788
C 1.537 -0.098 -1.655
C 2.119 -0.354 -0.381
C 1.299 -0.374 0.699
N -0.038 -0.156 0.559
H -0.258 0.315 -2.745
H 2.171 -0.075 -2.531
H 3.176 -0.526 -0.266
H 1.643 -0.557 1.705
H -0.638 -0.173 1.376